Bond dissociation enthalpy by substituent, calculated (gas phase, 298.15 K, from a machine-learned potential, ±2 kJ/mol):

substituent: molecule | product | bond dissociation enthalpy (kJ/mol)
- acetoxy: CC(=O)OCC(N)CN(C)C | CC(=O)OCC([NH])CN(C)C + [H] | 423.6
- methylthio: CSCC(N)CN(C)C | CSCC([NH])CN(C)C + [H] | 420.4
- ethynyl: C#CCC(N)CN(C)C | C#CCC([NH])CN(C)C + [H] | 424.8
- bromo: CN(C)CC(N)CBr | CN(C)CC([NH])CBr + [H] | 424.0
- vinyl: C=CCC(N)CN(C)C | C=CCC([NH])CN(C)C + [H] | 421.7
- isopropyl: CC(C)CC(N)CN(C)C | CC(C)CC([NH])CN(C)C + [H] | 423.6
- methyl: CCC(N)CN(C)C | CCC([NH])CN(C)C + [H] | 420.4
- trifluoromethyl: CN(C)CC(N)CC(F)(F)F | CN(C)CC([NH])CC(F)(F)F + [H] | 425.9
- dimethylamino: CN(C)CC(N)CN(C)C | CN(C)CC([NH])CN(C)C + [H] | 423.8
- nitro: CN(C)CC(N)C[N+](=O)[O-] | CN(C)CC([NH])C[N+](=O)[O-] + [H] | 422.1
- acetamido: CC(=O)NCC(N)CN(C)C | CC(=O)NCC([NH])CN(C)C + [H] | 418.1
- fluoro: CN(C)CC(N)CF | CN(C)CC([NH])CF + [H] | 421.5
- H: CC(N)CN(C)C | CC([NH])CN(C)C + [H] | 421.4
- benzyl: CN(C)CC(N)CCc1ccccc1 | CN(C)CC([NH])CCc1ccccc1 + [H] | 419.6
- amino: CN(C)CC(N)CN | CN(C)CC([NH])CN + [H] | 423.3
- mercapto: CN(C)CC(N)CS | CN(C)CC([NH])CS + [H] | 417.3
- cyano: CN(C)CC(N)CC#N | CN(C)CC([NH])CC#N + [H] | 424.1
- phenyl: CN(C)CC(N)Cc1ccccc1 | CN(C)CC([NH])Cc1ccccc1 + [H] | 420.5
- methylsulfonyl: CN(C)CC(N)CS(C)(=O)=O | CN(C)CC([NH])CS(C)(=O)=O + [H] | 413.0
- acetyl: CC(=O)CC(N)CN(C)C | CC(=O)CC([NH])CN(C)C + [H] | 425.5

- formyl: CC#CC(O)CC=O | CC#CC(O)[CH]C=O + [H] | 391.6
- carboxy: CC#CC(O)CC(=O)O | CC#CC(O)[CH]C(=O)O + [H] | 406.0
- acetyl: CC#CC(O)CC(C)=O | CC#CC(O)[CH]C(C)=O + [H] | 396.6
- methoxy: CC#CC(O)COC | CC#CC(O)[CH]OC + [H] | 405.5
- carboxymethyl: CC#CC(O)CCC(=O)O | CC#CC(O)[CH]CC(=O)O + [H] | 414.9
- H: CC#CC(C)O | [CH2]C(O)C#CC + [H] | 432.5
- dihydroxyboryl: CC#CC(O)CB(O)O | CC#CC(O)[CH]B(O)O + [H] | 405.6